Bond dissociation enthalpy by substituent, calculated (gas phase, 298.15 K, machine-learned potential, ±2 kJ/mol)

substituent	molecule	product	bond dissociation enthalpy (kJ/mol)
hydroxymethyl	CC(=O)NCC(O)(O)CO	CC(=O)NC[C](O)CO + [OH]	418.5
2-furyl	CC(=O)NCC(O)(O)c1ccco1	CC(=O)NC[C](O)c1ccco1 + [OH]	357.5
methoxy	COC(O)(O)CNC(C)=O	CO[C](O)CNC(C)=O + [OH]	434.3
cyano	CC(=O)NCC(O)(O)C#N	CC(=O)NC[C](O)C#N + [OH]	367.0
4-chlorophenyl	CC(=O)NCC(O)(O)c1ccc(Cl)cc1	CC(=O)NC[C](O)c1ccc(Cl)cc1 + [OH]	366.9
2-oxopropyl	CC(=O)CC(O)(O)CNC(C)=O	CC(=O)C[C](O)CNC(C)=O + [OH]	406.5
H	CC(=O)NCC(O)O	CC(=O)NC[CH]O + [OH]	410.9

substituent	molecule	product	bond dissociation enthalpy (kJ/mol)
amino	C=CC(N)OC(=O)CC(F)F	C=CC(N)O[C]=O + [CH2]C(F)F	388.5
trifluoromethoxy	C=CC(OC(=O)CC(F)F)OC(F)(F)F	C=CC(O[C]=O)OC(F)(F)F + [CH2]C(F)F	398.3
trimethylsilyl	C=CC(OC(=O)CC(F)F)[Si](C)(C)C	C=CC(O[C]=O)[Si](C)(C)C + [CH2]C(F)F	394.1
H	C=CCOC(=O)CC(F)F	C=CCO[C]=O + [CH2]C(F)F	394.1
trifluoromethyl	C=CC(OC(=O)CC(F)F)C(F)(F)F	C=CC(O[C]=O)C(F)(F)F + [CH2]C(F)F	397.3
fluoro	C=CC(F)OC(=O)CC(F)F	C=CC(F)O[C]=O + [CH2]C(F)F	394.4
chloromethyl	C=CC(CCl)OC(=O)CC(F)F	C=CC(CCl)O[C]=O + [CH2]C(F)F	395.4